# Calculated electron affinities of radicals (isolated molecules, 298.15 K, ±1.9 kJ/mol)

radical	anion	electron affinity (kJ/mol)
[O]CC=CC[SiH3]	[O-]CC=CC[SiH3]	205.2
[CH2]C(=O)Nc1nnon1	[CH2-]C(=O)Nc1nnon1	236.2
[CH2]C(=O)ONCC#N	[CH2-]C(=O)ONCC#N	235.9
CC(=O)O[N]CC#N	CC(=O)O[N-]CC#N	196.0